Conformers (calculated, gas phase, atoms numbered as in the SMILES, hydrogens last, ±0.4 kJ/mol)

C1CC[C@H]2OCC[C@H]2SC1

conformer: shape, energy above the lowest (kJ/mol)
1: differs in other angles, 0.0
2: differs in other angles, 8.0
3: differs in other angles, 12.6
4: differs in other angles, 24.5

c1ccc2c(CCC[C@]34CCCC[C@H]3CCC4)cccc2c1

1: C4-C5-C6-C7 -77°; C5-C6-C7-C8 -179°; C6-C7-C8-C9 -173°; C7-C8-C9-C10 -59°; C8 on C9 axial; C17 on C9 equatorial; C15 on C14 axial, 0.0
2: C4-C5-C6-C7 -77°; C5-C6-C7-C8 179°; C6-C7-C8-C9 -178°; C7-C8-C9-C10 -54°; C8 on C9 equatorial; C17 on C9 axial; C15 on C14 equatorial, 2.3
3: C4-C5-C6-C7 180°; C5-C6-C7-C8 179°; C6-C7-C8-C9 -174°; C7-C8-C9-C10 72°; C8 on C9 equatorial; C17 on C9 axial; C15 on C14 equatorial, 6.3
4: C4-C5-C6-C7 -171°; C5-C6-C7-C8 72°; C6-C7-C8-C9 -171°; C7-C8-C9-C10 73°; C8 on C9 equatorial; C17 on C9 axial; C15 on C14 equatorial, 7.8
5: C4-C5-C6-C7 -71°; C5-C6-C7-C8 -65°; C6-C7-C8-C9 -73°; C7-C8-C9-C10 -43°; C8 on C9 axial; C17 on C9 equatorial; C15 on C14 axial, 9.3

c1ccc2c(CCC[C@]34CCCC[C@@H]3CCC4)cccc2c1

1: C4-C5-C6-C7 76°; C5-C6-C7-C8 -175°; C6-C7-C8-C9 -174°; C7-C8-C9-C10 -52°; C8 on C9 axial; C17 on C9 equatorial; C15 on C14 equatorial, 0.0
2: C4-C5-C6-C7 -96°; C5-C6-C7-C8 64°; C6-C7-C8-C9 -168°; C7-C8-C9-C10 -54°; C8 on C9 axial; C17 on C9 equatorial; C15 on C14 equatorial, 0.2
3: C4-C5-C6-C7 -78°; C5-C6-C7-C8 175°; C6-C7-C8-C9 -172°; C7-C8-C9-C10 -53°; C8 on C9 axial; C17 on C9 equatorial; C15 on C14 equatorial, 0.2
4: C4-C5-C6-C7 -169°; C5-C6-C7-C8 70°; C6-C7-C8-C9 -170°; C7-C8-C9-C10 -54°; C8 on C9 axial; C17 on C9 equatorial; C15 on C14 equatorial, 3.9
5: C4-C5-C6-C7 -77°; C5-C6-C7-C8 174°; C6-C7-C8-C9 101°; C7-C8-C9-C10 -58°; C8 on C9 axial; C17 on C9 equatorial; C15 on C14 equatorial, 9.2

CC(=O)NCNc1cccc(C(F)(F)F)c1

1: C1-C2-N4-C5 -177°; C2-N4-C5-N6 65°; N4-C5-N6-C7 60°; C5-N6-C7-C8 -157°; C10-C11-C12-F13 -5°, 0.0
2: C1-C2-N4-C5 176°; C2-N4-C5-N6 -65°; N4-C5-N6-C7 -61°; C5-N6-C7-C8 -27°; C10-C11-C12-F13 -31°, 2.5
3: C1-C2-N4-C5 177°; C2-N4-C5-N6 -66°; N4-C5-N6-C7 -61°; C5-N6-C7-C8 -26°; C10-C11-C12-F13 -35°, 2.6
4: C1-C2-N4-C5 -178°; C2-N4-C5-N6 119°; N4-C5-N6-C7 -85°; C5-N6-C7-C8 12°; C10-C11-C12-F13 -24°, 8.2
5: C1-C2-N4-C5 173°; C2-N4-C5-N6 -120°; N4-C5-N6-C7 82°; C5-N6-C7-C8 170°; C10-C11-C12-F13 2°, 8.8

FC=C=CCc1ccc(Cl)cc1

1: C3-C4-C5-C6 -119°; C4-C5-C6-C7 -116°, 0.0
2: C3-C4-C5-C6 120°; C4-C5-C6-C7 -80°, 0.8
3: C3-C4-C5-C6 122°; C4-C5-C6-C7 -86°, 1.0

N#Cc1ccc(CNC(=O)CC(N)=O)cc1

1: C5-C6-C7-N8 72°; C6-C7-N8-C9 -89°; C7-N8-C9-O10 -4°; N8-C9-C11-C12 -39°; C9-C11-C12-N13 -130°; hydrogen bond N8-H···O14 1.96 Å, 0.0
2: C5-C6-C7-N8 -94°; C6-C7-N8-C9 -83°; C7-N8-C9-O10 -7°; N8-C9-C11-C12 -42°; C9-C11-C12-N13 -128°; hydrogen bond N8-H···O14 1.97 Å, 0.0
3: C5-C6-C7-N8 -77°; C6-C7-N8-C9 89°; C7-N8-C9-O10 1°; N8-C9-C11-C12 -31°; C9-C11-C12-N13 -135°; hydrogen bond N8-H···O14 1.94 Å, 0.9
4: C5-C6-C7-N8 -102°; C6-C7-N8-C9 -89°; C7-N8-C9-O10 -3°; N8-C9-C11-C12 123°; C9-C11-C12-N13 45°; hydrogen bond N13-H···O10 2.04 Å, 2.9